Computed conformers of CC(=O)COC(=O)c1cccc([N+](=O)[O-])c1 (gas phase, atoms numbered as in the SMILES, hydrogens last, machine-learned potential, ±0.004 eV)

conformer: shape | ΔE (eV)
1: C1-C2-C4-O5 174°; C2-C4-O5-C6 -72°; C4-O5-C6-O7 -7°; O5-C6-C8-C9 179°; C11-C12-N13-O14 -179° | 0.000
2: C1-C2-C4-O5 172°; C2-C4-O5-C6 -73°; C4-O5-C6-O7 -7°; O5-C6-C8-C9 -8°; C11-C12-N13-O14 179° | 0.014
3: C1-C2-C4-O5 -6°; C2-C4-O5-C6 -79°; C4-O5-C6-O7 2°; O5-C6-C8-C9 -178°; C11-C12-N13-O14 -2° | 0.025
4: C1-C2-C4-O5 -2°; C2-C4-O5-C6 -81°; C4-O5-C6-O7 2°; O5-C6-C8-C9 3°; C11-C12-N13-O14 1° | 0.044
5: C1-C2-C4-O5 -179°; C2-C4-O5-C6 179°; C4-O5-C6-O7 0°; O5-C6-C8-C9 -1°; C11-C12-N13-O14 179° | 0.081